## Tautomers, calculated (isolated molecules, 298.15 K, from a machine-learned potential, ±2 kJ/mol)

tautomer A,tautomer B,ΔH (A to B) (kJ/mol),ΔG (A to B) (kJ/mol)
C=C(O)CC=C(O)OC(C)=O,CC(=O)CCC(=O)OC(C)=O,-124,-127
C=C(O)CC=C(O)OC(=C)O,CC(=O)CCC(=O)OC(C)=O,-239,-243
C=C(O)OC(O)=CCC(C)=O,CC(=O)CCC(=O)OC(C)=O,-176,-181
CC(=O)CC=C(O)OC(C)=O,CC(=O)CCC(=O)OC(C)=O,-72,-73